# Vibrations, computed (gas phase, harmonic)

## C=C[C@@H](S/C=C\B(O)O)c1ccc(C#N)cc1, C12H12BNO2S

Vibrational wavenumbers, cm⁻¹: 20, 30, 41, 48, 70, 90, 98, 134, 160, 176, 192, 254, 267, 303, 307, 362, 385, 406, 434, 473, 498, 549, 563, 570, 612, 636, 647, 653, 671, 716, 736, 752, 776, 796, 833, 848, 854, 875, 946, 963, 978, 991, 1001, 1010, 1034, 1040, 1079, 1124, 1148, 1186, 1196, 1201, 1221, 1241, 1284, 1310, 1322, 1325, 1357, 1408, 1433, 1442, 1462, 1546, 1613, 1622, 1659, 1683, 2281, 3078, 3138, 3146, 3159, 3167, 3187, 3188, 3211, 3212, 3242, 3758, 3858
Zero-point energy: 576 kJ/mol
Entropy at 298.15 K (vibrations below 60 cm^-1 counted as 60): 559.0 J/(mol K)
Rotational constants (GHz): 0.776, 0.185, 0.160

## C=C[C@@H](S/C=C\B(O)O)c1ccc(C)cc1, C12H15BO2S

Vibrational wavenumbers, cm⁻¹: 16, 23, 29, 43, 60, 61, 91, 125, 136, 171, 224, 242, 277, 313, 329, 352, 370, 406, 414, 435, 530, 536, 569, 614, 632, 649, 651, 686, 721, 729, 757, 772, 804, 831, 835, 853, 874, 945, 957, 969, 987, 999, 1009, 1010, 1036, 1040, 1066, 1089, 1126, 1150, 1186, 1203, 1209, 1229, 1242, 1282, 1312, 1322, 1334, 1359, 1410, 1419, 1430, 1442, 1462, 1495, 1503, 1552, 1620, 1624, 1663, 1687, 3040, 3075, 3106, 3129, 3135, 3147, 3155, 3166, 3169, 3170, 3185, 3187, 3243, 3733, 3857
Zero-point energy: 652 kJ/mol
Entropy at 298.15 K (vibrations below 60 cm^-1 counted as 60): 561.8 J/(mol K)
Rotational constants (GHz): 0.718, 0.246, 0.200

## C=C[C@@H](S/C=C/Br)C1CC1, C8H11BrS

Vibrational wavenumbers, cm⁻¹: 32, 54, 68, 88, 100, 153, 194, 228, 247, 269, 341, 381, 427, 436, 638, 730, 759, 773, 799, 838, 843, 877, 931, 939, 946, 968, 995, 1017, 1054, 1077, 1136, 1146, 1170, 1196, 1202, 1223, 1239, 1284, 1289, 1320, 1420, 1462, 1476, 1518, 1602, 1685, 3054, 3142, 3145, 3150, 3156, 3161, 3174, 3224, 3232, 3239, 3245
Zero-point energy: 440 kJ/mol
Entropy at 298.15 K (vibrations below 60 cm^-1 counted as 60): 467.1 J/(mol K)
Rotational constants (GHz): 1.874, 0.277, 0.255

## C=C[C@@H](S/C=C\Br)C1CC1, C8H11BrS

Vibrational wavenumbers, cm⁻¹: 25, 58, 62, 79, 95, 137, 186, 247, 287, 362, 405, 424, 430, 526, 643, 651, 661, 762, 799, 825, 843, 878, 892, 932, 938, 971, 996, 1018, 1054, 1077, 1135, 1148, 1165, 1174, 1201, 1223, 1240, 1287, 1303, 1319, 1419, 1462, 1476, 1518, 1608, 1684, 3048, 3140, 3145, 3150, 3158, 3163, 3170, 3232, 3237, 3238, 3245
Zero-point energy: 440 kJ/mol
Entropy at 298.15 K (vibrations below 60 cm^-1 counted as 60): 464.1 J/(mol K)
Rotational constants (GHz): 1.682, 0.329, 0.284

## C=C[C@@H](S/C=C/Br)c1ccco1, C9H9BrOS

Vibrational wavenumbers, cm⁻¹: 27, 43, 51, 76, 91, 118, 159, 202, 244, 267, 314, 350, 374, 428, 608, 616, 677, 730, 749, 756, 784, 804, 829, 844, 880, 900, 935, 941, 947, 969, 1018, 1031, 1098, 1145, 1183, 1190, 1200, 1244, 1276, 1288, 1305, 1320, 1422, 1459, 1546, 1602, 1639, 1684, 3086, 3144, 3172, 3179, 3223, 3241, 3260, 3271, 3295
Zero-point energy: 408 kJ/mol
Entropy at 298.15 K (vibrations below 60 cm^-1 counted as 60): 485.5 J/(mol K)
Rotational constants (GHz): 1.709, 0.200, 0.189